Calculated bond strengths of C=CC(C)CN(C)C (isolated molecules, 298.15 K, machine-learned potential, ±0.5 kcal/mol)

bond: radicals formed, bond dissociation enthalpy (kcal/mol)
C-C: [CH]=C + C[CH]CN(C)C, 98.6
C-C: C=C[CH]CN(C)C + [CH3], 74.7
C-C: C=C[CH]C + [CH2]N(C)C, 65.2
C-N: [CH2]C(C)C=C + C[N]C, 79.6
C-N: C=CC(C)C[N]C + [CH3], 77.7
C-H: [CH]=CC(C)CN(C)C + [H], 110.9
C-H: C=[C]C(C)CN(C)C + [H], 107.9
C-H: C=C[C](C)CN(C)C + [H], 82.4
C-H: [CH2]C(C=C)CN(C)C + [H], 101.7
C-H: C=CC(C)[CH]N(C)C + [H], 91.9
C-H: [CH2]N(C)CC(C)C=C + [H], 92.7